Computed bond dissociation enthalpies (gas phase, 298.15 K, from a machine-learned potential, ±2 kJ/mol):

**CS(=O)(=O)N1CCC(N)CC1=O**

| bond | radicals formed | bond dissociation enthalpy (kJ/mol) |
| --- | --- | --- |
| N-S | C[S](=O)=O + NC1CC[N]C(=O)C1 | 315 |
| C-S | methyl radical ([CH3]) + NC1CCN([S](=O)=O)C(=O)C1 | 318 |
| C-N | CS(=O)(=O)N1CC[CH]CC1=O + amino radical ([NH2]) | 360 |
| C-H | CS(=O)(=O)N1CC[C](N)CC1=O + hydrogen atom ([H]) | 385 |
| C-H | CS(=O)(=O)N1CCC(N)[CH]C1=O + hydrogen atom ([H]) | 395 |
| C-H | CS(=O)(=O)N1[CH]CC(N)CC1=O + hydrogen atom ([H]) | 396 |
| C-H | CS(=O)(=O)N1C[CH]C(N)CC1=O + hydrogen atom ([H]) | 423 |
| N-H | CS(=O)(=O)N1CCC([NH])CC1=O + hydrogen atom ([H]) | 426 |
| C-H | [CH2]S(=O)(=O)N1CCC(N)CC1=O + hydrogen atom ([H]) | 436 |

**CS(=O)(=O)N1CCC(O)CC1=O**

| bond | radicals formed | bond dissociation enthalpy (kJ/mol) |
| --- | --- | --- |
| N-S | C[S](=O)=O + O=C1CC(O)CC[N]1 | 313 |
| C-S | methyl radical ([CH3]) + O=C1CC(O)CCN1[S](=O)=O | 318 |
| C-H | CS(=O)(=O)N1[CH]CC(O)CC1=O + hydrogen atom ([H]) | 395 |
| C-O | CS(=O)(=O)N1CC[CH]CC1=O + hydroxyl radical ([OH]) | 396 |
| C-H | CS(=O)(=O)N1CCC(O)[CH]C1=O + hydrogen atom ([H]) | 399 |
| C-H | CS(=O)(=O)N1CC[C](O)CC1=O + hydrogen atom ([H]) | 401 |
| C-H | CS(=O)(=O)N1C[CH]C(O)CC1=O + hydrogen atom ([H]) | 426 |
| C-H | [CH2]S(=O)(=O)N1CCC(O)CC1=O + hydrogen atom ([H]) | 436 |
| O-H | CS(=O)(=O)N1CCC([O])CC1=O + hydrogen atom ([H]) | 450 |